Relaxed molecules, computed positions (Å). Atoms in no particular order

{"atoms": ["O", "N", "H", "S", "H", "H", "C"],
 "positions": [[-0.66, 0.95, 0.68], [-0.93, -0.34, 0.19], [-0.06, -1.83, -0.81], [1.66, -0.14, -0.67], [-1.49, 1.19, 1.08], [1.38, 1.02, -0.06], [0.08, -0.84, -0.41]]}

Bonds of each atom but hydrogen, with their lengths:
O1: N2 1.41, H5 0.95
N2: O1 1.41, C7 1.28
S4: H6 1.34, C7 1.75
C7: N2 1.28, H3 1.08, S4 1.75

Double bond: N2=C7

SMILES: O/N=C\S

Atoms in the order of the SMILES: O1, N2, C7, S4


{"atoms": ["H", "C", "C", "H", "H", "H", "H", "H", "C", "O", "H", "C", "C", "H", "H", "H", "C", "H", "O", "H", "H", "H", "C", "H", "C", "Si", "C", "O", "H"],
 "positions": [[-2.36, -1.41, 1.69], [1.44, 0.72, -0.3], [-2.44, -1.12, -1.48], [-2.12, 2.08, -0.82], [-3.11, 1.43, 0.49], [-3.47, -1.23, -1.12], [1.57, -0.59, 1.48], [0.64, -1.78, -2.3], [-2.09, 1.49, 0.09], [2.39, -1.0, -1.58], [0.13, 0.51, -1.95], [1.01, -1.34, -1.38], [1.55, 0.46, 1.18], [2.55, 2.36, 1.64], [-2.48, -0.59, -2.43], [2.64, 1.1, 2.99], [-1.34, -1.19, 1.36], [-1.48, 2.02, 0.82], [3.79, 0.63, -0.97], [-0.84, -2.15, 1.23], [1.4, 1.8, -0.44], [0.96, -2.08, -0.58], [0.31, -0.03, -1.01], [-0.84, -0.64, 2.16], [2.69, 0.16, -0.97], [-1.4, -0.21, -0.22], [2.18, 1.43, 2.07], [0.75, 1.28, 2.03], [-2.05, -2.12, -1.67]]}

Bonds of each atom but hydrogen, with their lengths:
C2: C13 1.51, H21 1.09, C23 1.53, C25 1.52
C3: H6 1.10, H15 1.09, Si26 1.87, H29 1.09
C9: H4 1.08, H5 1.10, H18 1.09, Si26 1.86
O10: C12 1.44, C25 1.34
C12: H8 1.08, O10 1.44, H22 1.09, C23 1.53
C13: C2 1.51, H7 1.09, C27 1.46, O28 1.43
C17: H1 1.09, H20 1.09, H24 1.09, Si26 1.86
O19: C25 1.20
C23: C2 1.53, H11 1.10, C12 1.53, Si26 1.89
C25: C2 1.52, O10 1.34, O19 1.20
Si26: C3 1.87, C9 1.86, C17 1.86, C23 1.89
C27: C13 1.46, H14 1.09, H16 1.08, O28 1.44
O28: C13 1.43, C27 1.44

Double bond: O19=C25

SMILES: C[Si](C)(C)[C@@H]1COC(=O)[C@@H]1[C@H]1CO1

Atoms in the order of the SMILES: C9, Si26, C17, C3, C23, C12, O10, C25, O19, C2, C13, C27, O28